**Calculated bond strengths (gas phase, 298.15 K, ±2 kJ/mol)**

CC(C)(C)N1CC(CN)CC1=O

bond: radicals formed, bond dissociation enthalpy (kJ/mol)
C-H: [CH2]C(C)(C)N1CC(CN)CC1=O + [H], 431.1
N-H: CC(C)(C)N1CC(C[NH])CC1=O + [H], 418.8
C-H: CC(C)(C)N1C[C](CN)CC1=O + [H], 406.9
C-H: CC(C)(C)N1CC(CN)[CH]C1=O + [H], 399.5
C-H: CC(C)(C)N1CC([CH]N)CC1=O + [H], 387.4
C-H: CC(C)(C)N1[CH]C(CN)CC1=O + [H], 387.1
C-N: C[C](C)C + NCC1C[N]C(=O)C1, 382.6
C-N: [CH2]C1CC(=O)N(C(C)(C)C)C1 + [NH2], 363.7
C-C: [CH3] + C[C](C)N1CC(CN)CC1=O, 348.2
C-C: CC(C)(C)N1C[CH]CC1=O + [CH2]N, 341.1

O=[N+]([O-])OCCC(F)(F)F

C-F: O=[N+]([O-])OCC[C](F)F + [F], 531.5
C-H: O=[N+]([O-])OC[CH]C(F)(F)F + [H], 433.8
C-C: [CH2]CO[N+](=O)[O-] + F[C](F)F, 416.7
C-H: O=[N+]([O-])O[CH]CC(F)(F)F + [H], 413.0
C-C: [CH2]O[N+](=O)[O-] + [CH2]C(F)(F)F, 381.0
C-O: [O][N+](=O)[O-] + [CH2]CC(F)(F)F, 339.8
N-O: O=[N+][O-] + [O]CCC(F)(F)F, 168.3

NCc1ncc(S)cn1

C-H: NCc1n[c]c(S)cn1 + [H], 443.2
N-H: [NH]Cc1ncc(S)cn1 + [H], 418.3
C-C: [CH2]N + Sc1cn[c]nc1, 399.2
C-S: NCc1nc[c]cn1 + [SH], 370.0
S-H: NCc1ncc([S])cn1 + [H], 335.3
C-H: N[CH]c1ncc(S)cn1 + [H], 314.3
C-N: [NH2] + [CH2]c1ncc(S)cn1, 313.5

NCCCP(=O)(O)O

O-P: NCCC[P](=O)O + [OH], 512.6
O-H: NCCCP([O])(=O)O + [H], 469.2
N-H: [NH]CCCP(=O)(O)O + [H], 430.2
C-H: NC[CH]CP(=O)(O)O + [H], 417.5
C-H: NCC[CH]P(=O)(O)O + [H], 415.0
C-P: [CH2]CCN + O=[P](O)O, 413.5
C-C: [CH2]CN + [CH2]P(=O)(O)O, 404.3
C-H: N[CH]CCP(=O)(O)O + [H], 390.5
C-N: [NH2] + [CH2]CCP(=O)(O)O, 386.7
C-C: [CH2]N + [CH2]CP(=O)(O)O, 369.2

CC(N)CC(F)(F)F

C-F: CC(N)C[C](F)F + [F], 531.6
C-H: [CH2]C(N)CC(F)(F)F + [H], 429.4
C-H: CC(N)[CH]C(F)(F)F + [H], 427.6
C-C: [CH2]C(C)N + F[C](F)F, 426.1
N-H: CC([NH])CC(F)(F)F + [H], 425.3
C-H: C[C](N)CC(F)(F)F + [H], 380.7
C-N: C[CH]CC(F)(F)F + [NH2], 360.1
C-C: C[CH]N + [CH2]C(F)(F)F, 359.7
C-C: [CH3] + N[CH]CC(F)(F)F, 345.6

O=Cc1ccccc1Br

C-H: O=Cc1[c]cccc1Br + [H], 480.8
C-H: O=Cc1ccc[c]c1Br + [H], 477.8
C-H: O=Cc1c[c]ccc1Br + [H], 474.9
C-H: O=Cc1cc[c]cc1Br + [H], 472.6
C-C: [CH]=O + Brc1[c]cccc1, 410.9
C-H: O=[C]c1ccccc1Br + [H], 381.0
C-Br: O=Cc1[c]cccc1 + [Br], 337.3